Heats of reaction (calculated, isolated molecules, 298.15 K, ±0.02 eV)

{"reaction": "N#CC=CCC=O + methylamine, CN = CN=CCC=CC#N + water, O", "reaction_enthalpy_ev": -0.222}
{"reaction": "N#CC=CCC=O + water, O = N#CC=CCC(O)O", "reaction_enthalpy_ev": -0.353}
{"reaction": "N#CC=CCC=O + hydrogen cyanide, C#N = N#CC=CCC(O)C#N", "reaction_enthalpy_ev": -0.550}
{"reaction": "N#CC=CCC=O + hydrogen chloride, Cl = N#CCC(Cl)CC=O", "reaction_enthalpy_ev": -0.601}
{"reaction": "N#CC=CCC=O + chlorine, ClCl = N#CC=CC(Cl)C=O + hydrogen chloride, Cl", "reaction_enthalpy_ev": -1.098}
{"reaction": "N#CC=CCC=O + water, O = N#CCC(O)CC=O", "reaction_enthalpy_ev": -0.545}
{"reaction": "N#CC=CCC=O + hydrogen, [H][H] = N#CC=CCCO", "reaction_enthalpy_ev": -0.784}
{"reaction": "N#CC=CCC=O + methane, C = formaldehyde, C=O + CCC=CC#N", "reaction_enthalpy_ev": 0.406}
{"reaction": "Fc1cncc(S)c1 + chlorine, ClCl = Fc1cncc(S)c1Cl + hydrogen chloride, Cl", "reaction_enthalpy_ev": -1.155}
{"reaction": "Fc1cncc(S)c1 + nitric acid, O[N+](=O)[O-] = O=[N+]([O-])c1ncc(F)cc1S + water, O", "reaction_enthalpy_ev": -1.112}
{"reaction": "Fc1cncc(S)c1 + chlorine, ClCl = Fc1cnc(Cl)c(S)c1 + hydrogen chloride, Cl", "reaction_enthalpy_ev": -1.299}
{"reaction": "Fc1cncc(S)c1 + nitric acid, O[N+](=O)[O-] = O=[N+]([O-])c1c(F)cncc1S + water, O", "reaction_enthalpy_ev": -0.872}
{"reaction": "NC1CNCO1 + chlorine, ClCl = NC1OCNC1Cl + hydrogen chloride, Cl", "reaction_enthalpy_ev": -1.388}
{"reaction": "NC1CNCO1 + chlorine, ClCl = NC1CNC(Cl)O1 + hydrogen chloride, Cl", "reaction_enthalpy_ev": -1.619}